Bond dissociation enthalpies, calculated (isolated molecules, 298.15 K, ±0.02 eV)

**NCCCCCC1CC1**

bond: radicals formed | bond dissociation enthalpy (eV)
C-C: [CH2]N + [CH2]CCCC1CC1 | 3.546
C-N: amino radical, [NH2] + [CH2]CCCCC1CC1 | 3.699
C-C: [CH2]CCCN + [CH2]C1CC1 | 3.742
C-C: [CH2]CCN + [CH2]CC1CC1 | 3.849
C-C: [CH2]CN + [CH2]CCC1CC1 | 3.859
C-H: N[CH]CCCCC1CC1 + hydrogen atom, [H] | 3.990
C-H: NCCCC[CH]C1CC1 + hydrogen atom, [H] | 4.208
C-C: [CH2]CCCCN + [CH]1CC1 | 4.263
C-H: NCC[CH]CCC1CC1 + hydrogen atom, [H] | 4.276
C-H: NCCC[CH]CC1CC1 + hydrogen atom, [H] | 4.293
C-H: NC[CH]CCCC1CC1 + hydrogen atom, [H] | 4.307
N-H: [NH]CCCCCC1CC1 + hydrogen atom, [H] | 4.322
C-H: NCCCCC[C]1CC1 + hydrogen atom, [H] | 4.605
C-H: NCCCCCC1[CH]C1 + hydrogen atom, [H] | 4.720

**NCCCCCC=O**

C-C: [CH2]N + [CH2]CCCC=O | 3.548
C-C: [CH2]CCCN + [CH2]C=O | 3.583
C-C: [CH2]CCCCN + formyl radical, [CH]=O | 3.630
C-N: amino radical, [NH2] + [CH2]CCCCC=O | 3.699
C-C: [CH2]CCN + [CH2]CC=O | 3.843
C-C: [CH2]CN + [CH2]CCC=O | 3.858
C-H: NCCCCC[C]=O + hydrogen atom, [H] | 3.862
C-H: NCCCC[CH]C=O + hydrogen atom, [H] | 3.911
C-H: N[CH]CCCCC=O + hydrogen atom, [H] | 3.983
C-H: NCCC[CH]CC=O + hydrogen atom, [H] | 4.267
C-H: NCC[CH]CCC=O + hydrogen atom, [H] | 4.280
C-H: NC[CH]CCCC=O + hydrogen atom, [H] | 4.289
N-H: [NH]CCCCCC=O + hydrogen atom, [H] | 4.332